Conformers, computed (isolated molecules, atoms numbered as in the SMILES, hydrogens last, from a machine-learned potential, ±0.004 eV)

**C#C[C@H]1CCCC[C@@H](NC(=O)NCC2CCC2)[C@H]1OC**

| conformer | shape | relative energy (eV) |
| --- | --- | --- |
| 1 | C7-C8-N9-C10 -155°; C8-N9-C10-O11 14°; N9-C10-N12-C13 -168°; C10-N12-C13-C14 75°; N12-C13-C14-C15 67° | 0.000 |
| 2 | C7-C8-N9-C10 -162°; C8-N9-C10-O11 12°; N9-C10-N12-C13 -168°; C10-N12-C13-C14 78°; N12-C13-C14-C15 170° | 0.001 |
| 3 | C7-C8-N9-C10 -81°; C8-N9-C10-O11 1°; N9-C10-N12-C13 170°; C10-N12-C13-C14 165°; N12-C13-C14-C15 -170° | 0.020 |
| 4 | C7-C8-N9-C10 -157°; C8-N9-C10-O11 14°; N9-C10-N12-C13 -169°; C10-N12-C13-C14 -177°; N12-C13-C14-C15 -173° | 0.031 |
| 5 | C7-C8-N9-C10 -154°; C8-N9-C10-O11 14°; N9-C10-N12-C13 -169°; C10-N12-C13-C14 76°; N12-C13-C14-C15 72° | 0.035 |

**C#C[C@H]1CCCC[C@@H](NC(=O)NCC2CCC2)[C@@H]1OC**

| conformer | shape | relative energy (eV) |
| --- | --- | --- |
| 1 | C7-C8-N9-C10 -157°; C8-N9-C10-O11 14°; N9-C10-N12-C13 -171°; C10-N12-C13-C14 91°; N12-C13-C14-C15 54° | 0.000 |
| 2 | C7-C8-N9-C10 -79°; C8-N9-C10-O11 11°; N9-C10-N12-C13 -175°; C10-N12-C13-C14 -83°; N12-C13-C14-C15 -69°; hydrogen bond N9-H···O19 2.06 Å | 0.101 |
| 3 | C7-C8-N9-C10 64°; C8-N9-C10-O11 -14°; N9-C10-N12-C13 176°; C10-N12-C13-C14 110°; N12-C13-C14-C15 -167° | 0.108 |
| 4 | C7-C8-N9-C10 -129°; C8-N9-C10-O11 155°; N9-C10-N12-C13 -171°; C10-N12-C13-C14 -178°; N12-C13-C14-C15 -68°; hydrogen bond N12-H···O19 2.00 Å | 0.111 |
| 5 | C7-C8-N9-C10 69°; C8-N9-C10-O11 -14°; N9-C10-N12-C13 175°; C10-N12-C13-C14 83°; N12-C13-C14-C15 71° | 0.156 |

**CC(=O)O[C@](N)(C#N)CS**

| conformer | shape | relative energy (eV) |
| --- | --- | --- |
| 1 | C1-C2-O4-C5 180°; C2-O4-C5-N6 60°; O4-C5-N6-H14 -59°; O4-C5-C9-S10 -68°; C5-C9-S10-H18 68°; hydrogen bond N6-H···O3 2.25 Å | 0.000 |
| 2 | C1-C2-O4-C5 -179°; C2-O4-C5-N6 61°; O4-C5-N6-H14 160°; O4-C5-C9-S10 -179°; C5-C9-S10-H18 -67°; hydrogen bond N6-H···O3 2.27 Å | 0.023 |
| 3 | C1-C2-O4-C5 -176°; C2-O4-C5-N6 -64°; O4-C5-N6-H14 63°; O4-C5-C9-S10 43°; C5-C9-S10-H18 64° | 0.088 |
| 4 | C1-C2-O4-C5 -179°; C2-O4-C5-N6 175°; O4-C5-N6-H14 58°; O4-C5-C9-S10 -62°; C5-C9-S10-H18 -85° | 0.122 |
| 5 | C1-C2-O4-C5 178°; C2-O4-C5-N6 -55°; O4-C5-N6-H14 58°; O4-C5-C9-S10 167°; C5-C9-S10-H18 59°; hydrogen bond N6-H···O3 2.19 Å | 0.130 |